**Calculated heats of reaction (gas phase, 298.15 K, ±0.019 eV)**

| reaction | ΔH (eV) | ΔG (eV) |
| --- | --- | --- |
| C=C=CCC + methane, C = C=C=CC + ethane, CC | 0.122 | 0.085 |
| C=C=CCC + hydrogen bromide, Br = CCC=CCBr | -1.186 | -0.733 |
| C=C=CCC + hydrogen chloride, Cl = CCC=C(C)Cl | -1.238 | -0.779 |
| C=C=CCC + water, O = CCC=CCO | -0.807 | -0.337 |
| C=C=CCC + 1,3-butadiene, C=CC=C = C=C1CC=CCC1CC | -2.204 | -1.548 |
| C=C=CCC + bromine, BrBr = CCC=C(Br)CBr | -1.665 | -1.182 |
| C=C=CCC + hydrogen, [H][H] = C=CCCC | -1.676 | -1.299 |
| C=C=CCC + bromine, BrBr = C=C(Br)C(Br)CC | -1.684 | -1.178 |
| CCC(=N)N + chlorine, ClCl = CC(Cl)C(=N)N + hydrogen chloride, Cl | -1.308 | -1.271 |
| CCC(=N)N + methane, C = ethane, CC + CC(=N)N | 0.076 | 0.041 |
| CCC(=N)N + chlorine, ClCl = N=C(N)CCCl + hydrogen chloride, Cl | -1.243 | -1.228 |
| CCC(=N)N + hydrogen, [H][H] = CCC(N)N | -0.541 | -0.157 |